Deprotonation enthalpies, computed (isolated molecules, 298.15 K, ±2 kJ/mol)

**C#Cc1ccncc1F**

{"ion_formed": "[C-]#Cc1ccncc1F", "atom": "C", "deprotonation_enthalpy_kj_per_mol": 1511.9}

**COC(=O)c1cccc(S(=O)(=O)NCCO)c1**

{"ion_formed": "COC(=O)c1cccc(S(=O)(=O)[N-]CCO)c1", "atom": "N", "deprotonation_enthalpy_kj_per_mol": 1395.7}